Bond strengths of trifluoromethylcyclopentane (FC(F)(F)C1CCCC1) (computed, gas phase, 298.15 K, machine-learned potential, ±0.5 kcal/mol)

| bond | radicals formed | bond dissociation enthalpy (kcal/mol) |
| --- | --- | --- |
| C-H | FC(F)(F)C1C[CH]CC1 + hydrogen atom ([H]) | 96.3 |
| C-H | FC(F)(F)C1[CH]CCC1 + hydrogen atom ([H]) | 96.7 |
| C-H | FC(F)(F)[C]1CCCC1 + hydrogen atom ([H]) | 96.9 |
| C-C | F[C](F)F + [CH]1CCCC1 | 98.2 |
| C-F | fluorine atom ([F]) + F[C](F)C1CCCC1 | 127.9 |